Bonds broken and formed (computed, gas phase, 298.15 K, bond dissociation enthalpies in kJ/mol, ±2 kJ/mol):

CSC=NCC(C)(C)C + C -> CC(C)(C)C + CN=CSC: ΔH 20.1 kJ/mol
  broken: C-C in CSC=NCC(C)(C)C 315.8, C-H in C 438.0
  formed: C-C in CC(C)(C)C 366.4, C-H in CN=CSC 367.3